Vibrations of NC(=O)[C@@H]1CCC=C[C@@H]1Br, C7H10BrNO, calculated (isolated molecules, harmonic)

Harmonic vibrations (cm^-1): 54, 83, 118, 160, 223, 234, 328, 383, 396, 411, 480, 521, 562, 576, 619, 731, 747, 752, 864, 892, 939, 988, 997, 1011, 1055, 1079, 1109, 1136, 1166, 1207, 1232, 1266, 1300, 1323, 1351, 1380, 1387, 1406, 1427, 1483, 1507, 1632, 1694, 1767, 3019, 3022, 3036, 3074, 3096, 3136, 3167, 3191, 3592, 3724
Zero-point energy: 431 kJ/mol
Entropy at 298.15 K (vibrations below 60 cm^-1 counted as 60): 415.2 J/(mol K)
Rotational constants (GHz): 1.041, 0.966, 0.623